Deprotonation enthalpies, calculated (gas phase, 298.15 K, from a machine-learned potential, ±0.03 eV)

**C[Si](C)(C)Cc1c(N)cccc1O**

ion formed: atom, deprotonation enthalpy (eV)
C[Si](C)(C)Cc1c(N)cccc1[O-]: O, 15.034
C[Si](C)(C)Cc1c([NH-])cccc1O: N, 15.683

**C[Si](C)(C)N(C#Cc1cccc2ccccc12)C1CCCNC1**

C[Si](C)(C)N(C#Cc1cccc2ccccc12)C1CCC[N-]C1: N, 16.464